Enthalpies of isomers, calculated (gas phase, 298.15 K):

**C8H9FN2 (±2 kJ/mol)**

isomer,enthalpy above the lowest of these (kJ/mol)
N=C(CF)Cc1ccncc1,0.0
C/N=N/Cc1ccc(F)cc1,82.1
FC[N@]1C[C@H]1c1ccncc1,74.3
Nc1ccc(N2C[C@H]2F)cc1,57.8

**C14H25N3OS (±1.2 kJ/mol)**

isomer,enthalpy above the lowest of these (kJ/mol)
O=C(N[C@H]1CCCCCN1)[C@H]1CCCS[C@H]2CN[C@H]21,0.0
O=C(N[C@H]1CCCCCN1)[C@@H]1CCCS[C@H]2CN[C@H]12,7.0
O=C(N[C@H]1CCCCCN1)[C@H]1CCCS[C@@H]2CN[C@H]21,6.2
O=C(N[C@H]1CCCCCN1)[C@H]1CCCS[C@@H]2CN[C@@H]21,12.3

**C5H13O3PSi (±1.9 kJ/mol)**

isomer,enthalpy above the lowest of these (kJ/mol)
COC(=O)[SiH2]OCP(C)C,0.0
CP(C)COC(=O)OC[SiH3],89.8

**C4H7F2NO (±0.8 kJ/mol)**

isomer,enthalpy above the lowest of these (kJ/mol)
N/C=C(\O)CC(F)F,0.0
N/C=C(/O)CC(F)F,20.7

**C13H15F3 (±1.1 kJ/mol)**

isomer,enthalpy above the lowest of these (kJ/mol)
CC(C)c1cccc(/C=C\CC(F)(F)F)c1,4.4
CC(C)c1cccc(/C=C/CC(F)(F)F)c1,0.0

**C12H11FN4O2 (±3 kJ/mol)**

isomer,enthalpy above the lowest of these (kJ/mol)
O/N=C/c1cncc([C@](O)(F)Nc2ccncc2)c1,5.0
C#Cc1[nH]c(COc2ccnc(F)n2)nc1CCO,0.0

**C6H11NO2 (±0.8 kJ/mol)**

isomer,enthalpy above the lowest of these (kJ/mol)
C=C(N)CO/C=C\OC,0.0
C=C(N)CO/C=C/OC,1.2

**C9H12O2S (±0.9 kJ/mol)**

isomer,enthalpy above the lowest of these (kJ/mol)
C=C/C=C/C=C\C=C\S(C)(=O)=O,6.1
C=C/C=C/C=C/C=C/S(C)(=O)=O,0.0
C=C/C=C/C=C/C=C\S(C)(=O)=O,8.8
C=C/C=C/C=C\C=C/S(C)(=O)=O,17.7